Calculated tautomers (isolated molecules, 298.15 K, from a machine-learned potential, ±0.4 kcal/mol):

tautomer A: tautomer B; ΔH (A to B) (kcal/mol); ΔG (A to B) (kcal/mol); B at equilibrium (%)
CC#CCC(=O)NC: CC#CCC(O)=NC; 15.6; 16.0; <1
CC#CC=C(O)NC: CC#CCC(O)=NC; -1.4; -2.0; 96
FC(F)CCC=S: FC(F)CC=CS; -1.9; -2.2; 98
COC(O)=C(CO)CO: COC(=O)C(CO)CO; -26.9; -25.8; >99
C=C(O)OCC=O: CC(=O)OC=CO; -19.7; -20.3; >99
C=C(O)OC=CO: CC(=O)OC=CO; -25.7; -26.4; >99
CC(=O)OCC=O: CC(=O)OC=CO; 6.7; 6.5; <1
ON=C(O)C[SiH3]: O=NC(O)C[SiH3]; 23.8; 23.8; <1
ONC(O)=C[SiH3]: O=NC(O)C[SiH3]; 6.5; 6.1; <1
O=C(C[SiH3])NO: O=NC(O)C[SiH3]; 25.8; 25.7; <1
O=NCc1cncnc1: ON=Cc1cncnc1; -18.2; -17.8; >99
CC(C=[N+]([O-])O)C(=O)O: CC(C[N+](=O)[O-])C(=O)O; -12.7; -12.6; >99
CC(C=[N+]([O-])O)=C(O)O: CC(C[N+](=O)[O-])C(=O)O; -23.2; -23.7; >99
CC(C[N+](=O)[O-])=C(O)O: CC(C[N+](=O)[O-])C(=O)O; -19.6; -20.1; >99
OC=C1CCCCCS1: O=CC1CCCCCS1; -3.4; -3.4; >99